# Computed effects of one substituent (isolated molecules, 298.15 K, from a machine-learned potential, ±2 kJ/mol)

## Bond dissociation enthalpy

substituent,molecule,product,bond dissociation enthalpy (kJ/mol)
H,CN(C)CNS(=O)(=O)c1ccccc1,[CH2]N(C)C + [NH]S(=O)(=O)c1ccccc1,351
aminomethyl,CN(C)CNS(=O)(=O)c1cccc(CN)c1,[CH2]N(C)C + [NH]S(=O)(=O)c1cccc(CN)c1,353
ethynyl,C#Cc1cccc(S(=O)(=O)NCN(C)C)c1,C#Cc1cccc(S([NH])(=O)=O)c1 + [CH2]N(C)C,352
vinyl,C=Cc1cccc(S(=O)(=O)NCN(C)C)c1,C=Cc1cccc(S([NH])(=O)=O)c1 + [CH2]N(C)C,362
trifluoromethyl,CN(C)CNS(=O)(=O)c1cccc(C(F)(F)F)c1,[CH2]N(C)C + [NH]S(=O)(=O)c1cccc(C(F)(F)F)c1,357
chloro,CN(C)CNS(=O)(=O)c1cccc(Cl)c1,[CH2]N(C)C + [NH]S(=O)(=O)c1cccc(Cl)c1,354
formyl,CN(C)CNS(=O)(=O)c1cccc(C=O)c1,[CH2]N(C)C + [NH]S(=O)(=O)c1cccc(C=O)c1,363
hydroxy,CN(C)CNS(=O)(=O)c1cccc(O)c1,[CH2]N(C)C + [NH]S(=O)(=O)c1cccc(O)c1,362
acetyl,CC(=O)c1cccc(S(=O)(=O)NCN(C)C)c1,CC(=O)c1cccc(S([NH])(=O)=O)c1 + [CH2]N(C)C,355
tert-butyl,CN(C)CNS(=O)(=O)c1cccc(C(C)(C)C)c1,[CH2]N(C)C + CC(C)(C)c1cccc(S([NH])(=O)=O)c1,351
acetoxy,CC(=O)Oc1cccc(S(=O)(=O)NCN(C)C)c1,CC(=O)Oc1cccc(S([NH])(=O)=O)c1 + [CH2]N(C)C,356
methylthio,CSc1cccc(S(=O)(=O)NCN(C)C)c1,CSc1cccc(S([NH])(=O)=O)c1 + [CH2]N(C)C,352
methyl,Cc1cccc(S(=O)(=O)NCN(C)C)c1,Cc1cccc(S([NH])(=O)=O)c1 + [CH2]N(C)C,351
nitro,CN(C)CNS(=O)(=O)c1cccc([N+](=O)[O-])c1,[CH2]N(C)C + [NH]S(=O)(=O)c1cccc([N+](=O)[O-])c1,359
mercapto,CN(C)CNS(=O)(=O)c1cccc(S)c1,[CH2]N(C)C + [NH]S(=O)(=O)c1cccc(S)c1,360
carbamoyl,CN(C)CNS(=O)(=O)c1cccc(C(N)=O)c1,[CH2]N(C)C + [NH]S(=O)(=O)c1cccc(C(N)=O)c1,356
carboxy,CN(C)CNS(=O)(=O)c1cccc(C(=O)O)c1,[CH2]N(C)C + [NH]S(=O)(=O)c1cccc(C(=O)O)c1,353
isopropyl,CC(C)c1cccc(S(=O)(=O)NCN(C)C)c1,CC(C)c1cccc(S([NH])(=O)=O)c1 + [CH2]N(C)C,361
hydroxymethyl,CN(C)CNS(=O)(=O)c1cccc(CO)c1,[CH2]N(C)C + [NH]S(=O)(=O)c1cccc(CO)c1,349
methylsulfonyl,CN(C)CNS(=O)(=O)c1cccc(S(C)(=O)=O)c1,[CH2]N(C)C + CS(=O)(=O)c1cccc(S([NH])(=O)=O)c1,356

## Deprotonation enthalpy

substituent,molecule,product,deprotonation enthalpy (kJ/mol)
phenyl,CSCC(=O)NCc1ccccc1,CS[CH-]C(=O)NCc1ccccc1,1507
nitro,CSCC(=O)NC[N+](=O)[O-],CS[CH-]C(=O)NC[N+](=O)[O-],1467
2-oxopropyl,CSCC(=O)NCCC(C)=O,CS[CH-]C(=O)NCCC(C)=O,1506
methyl,CCNC(=O)CSC,CCNC(=O)[CH-]SC,1519
acetamido,CSCC(=O)NCNC(C)=O,CS[CH-]C(=O)NCNC(C)=O,1486
chloro,CSCC(=O)NCCl,CS[CH-]C(=O)NCCl,1477
acetyl,CSCC(=O)NCC(C)=O,CS[CH-]C(=O)NCC(C)=O,1495
methylthio,CSCNC(=O)CSC,CS[CH-]C(=O)NCSC,1494
cyano,CSCC(=O)NCC#N,CS[CH-]C(=O)NCC#N,1476
trifluoromethyl,CSCC(=O)NCC(F)(F)F,CS[CH-]C(=O)NCC(F)(F)F,1489
bromo,CSCC(=O)NCBr,CS[CH-]C(=O)NCBr,1467
aminomethyl,CSCC(=O)NCCN,CS[CH-]C(=O)NCCN,1508
hydroxy,CSCC(=O)NCO,CS[CH-]C(=O)NCO,1489
formyl,CSCC(=O)NCC=O,CS[CH-]C(=O)NCC=O,1492
acetoxy,CSCC(=O)NCOC(C)=O,CS[CH-]C(=O)NCOC(C)=O,1486
mercapto,CSCC(=O)NCS,CS[CH-]C(=O)NCS,1491
ethyl,CCCNC(=O)CSC,CCCNC(=O)[CH-]SC,1521
hydroxymethyl,CSCC(=O)NCCO,CS[CH-]C(=O)NCCO,1481
benzyl,CSCC(=O)NCCc1ccccc1,CS[CH-]C(=O)NCCc1ccccc1,1505
cyclopropyl,CSCC(=O)NCC1CC1,CS[CH-]C(=O)NCC1CC1,1517

## Proton affinity

substituent,molecule,product,proton affinity (kJ/mol)
isopropyl,CC(C)c1ccnc(C2CC2)n1,CC(C)c1cc[nH+]c(C2CC2)n1,948
cyclopropyl,c1cc(C2CC2)nc(C2CC2)n1,c1cc(C2CC2)nc(C2CC2)[nH+]1,957
cyano,N#Cc1ccnc(C2CC2)n1,N#Cc1cc[nH+]c(C2CC2)n1,882
aminomethyl,NCc1ccnc(C2CC2)n1,NCc1cc[nH+]c(C2CC2)n1,953
acetamido,CC(=O)Nc1ccnc(C2CC2)n1,CC(=O)Nc1cc[nH+]c(C2CC2)n1,959
phenyl,c1ccc(-c2ccnc(C3CC3)n2)cc1,c1ccc(-c2cc[nH+]c(C3CC3)n2)cc1,956
vinyl,C=Cc1ccnc(C2CC2)n1,C=Cc1cc[nH+]c(C2CC2)n1,935
nitro,O=[N+]([O-])c1ccnc(C2CC2)n1,O=[N+]([O-])c1cc[nH+]c(C2CC2)n1,876
amino,Nc1ccnc(C2CC2)n1,Nc1cc[nH+]c(C2CC2)n1,979
tert-butyl,CC(C)(C)c1ccnc(C2CC2)n1,CC(C)(C)c1cc[nH+]c(C2CC2)n1,951
trifluoromethyl,FC(F)(F)c1ccnc(C2CC2)n1,FC(F)(F)c1cc[nH+]c(C2CC2)n1,893
dimethylamino,CN(C)c1ccnc(C2CC2)n1,CN(C)c1cc[nH+]c(C2CC2)n1,1002
ethynyl,C#Cc1ccnc(C2CC2)n1,C#Cc1cc[nH+]c(C2CC2)n1,917
chloro,Clc1ccnc(C2CC2)n1,Clc1cc[nH+]c(C2CC2)n1,902
methylthio,CSc1ccnc(C2CC2)n1,CSc1cc[nH+]c(C2CC2)n1,956
acetyl,CC(=O)c1ccnc(C2CC2)n1,CC(=O)c1cc[nH+]c(C2CC2)n1,915
methoxycarbonyl,COC(=O)c1ccnc(C2CC2)n1,COC(=O)c1cc[nH+]c(C2CC2)n1,921
ethyl,CCc1ccnc(C2CC2)n1,CCc1cc[nH+]c(C2CC2)n1,935
hydroxy,Oc1ccnc(C2CC2)n1,Oc1cc[nH+]c(C2CC2)n1,931
formyl,O=Cc1ccnc(C2CC2)n1,O=Cc1cc[nH+]c(C2CC2)n1,905